Computed electron affinities of radicals (isolated molecules, 298.15 K, ±0.02 eV):

| radical | anion | electron affinity (eV) |
| --- | --- | --- |
| [CH2]C(=O)NC1SC1CC | [CH2-]C(=O)NC1SC1CC | 1.883 |
| [O]C(=O)CC(=O)CCO | O=C([O-])CC(=O)CCO | 4.241 |
| O=C(O)[CH]C(=O)CCO | O=C(O)[CH-]C(=O)CCO | 3.587 |
| O=C(O)CC(=O)[CH]CO | O=C(O)CC(=O)[CH-]CO | 3.229 |
| CSC(CN)C[S] | CSC(CN)C[S-] | 2.387 |